Computed forces (±0.009 eV/Å), one bond to hydrogen stretched or pressed. Atoms in the order of the SMILES, hydrogens last

| molecule | bond | relaxed length (Å) | length (Å) | force on H, away from its neighbour (eV/Å) | energy above the relaxed shape (eV) |
| --- | --- | --- | --- | --- | --- |
| CO/C(CC(=O)O)=N\CC(C)=O | O7–H18 | 0.994 | 1.291 | -2.222 | 0.623 |